**Computed dissociation curves (gas phase, molecules kept rigid in the shapes that they have in contact, zero with the same shapes far apart, ±0.4 kJ/mol)**

CS[C@@H](C)N and CC(N)=O (acetamide), S···H:

distance (Å): interaction energy (kJ/mol)
- 2.05: -17
- 2.25: -36
- 2.45: -40
- 2.65: -38
- 2.85: -33
- 3.15: -25
- 3.45: -19
- 3.95: -11
- 4.45: -7
- 5.45: -3
- 6.45: -1
- 8.45: 0

O=NCCCO and FC(F)F (fluoroform), O···C:

- 2.85: -6
- 3.05: -15
- 3.25: -16
- 3.45: -15
- 3.65: -13
- 3.95: -10
- 4.25: -8
- 4.75: -5
- 5.25: -3
- 6.25: -1
- 7.25: -1
- 9.25: 0

COC1=CCC1 and CSC (dimethyl sulfide), C···S:

- 3.50: -8
- 3.70: -16
- 3.90: -17
- 4.10: -16
- 4.30: -14
- 4.60: -11
- 4.90: -8
- 5.40: -5
- 5.90: -3
- 6.90: -1
- 7.90: -1
- 9.90: 0

CSCOC=O and C#N (hydrogen cyanide), O···H:

- 1.64: -8
- 1.84: -20
- 2.04: -22
- 2.24: -21
- 2.44: -18
- 2.74: -14
- 3.04: -10
- 3.54: -7
- 4.04: -4
- 5.04: -2
- 6.04: -1
- 8.04: -1

COCC(=O)Cl and CSC (dimethyl sulfide), C···S:

- 2.88: -13
- 3.08: -24
- 3.28: -26
- 3.48: -24
- 3.68: -22
- 3.98: -17
- 4.28: -12
- 4.78: -7
- 5.28: -5
- 6.28: -2
- 7.28: -1
- 9.28: 0

C[SiH2]CC(C)=O and COC (dimethyl ether), C···O:

- 2.99: -8
- 3.19: -17
- 3.39: -20
- 3.59: -18
- 3.79: -16
- 4.09: -12
- 4.39: -9
- 4.89: -6
- 5.39: -4
- 6.39: -2
- 7.39: -1
- 9.39: 0